Calculated conformers (gas phase, atoms numbered as in the SMILES, hydrogens last, machine-learned potential, ±0.004 eV)

**O=[N+]([O-])c1cccc(F)c1NS(=O)(=O)c1ccccc1**

conformer: shape, energy above the lowest (eV)
1: O1-N2-C4-C5 -147°; C8-C10-N11-S12 -82°; C10-N11-S12-O13 52°; N11-S12-C15-C16 92°; hydrogen bond N11-H···O1 2.04 Å, 0.000
2: O1-N2-C4-C5 158°; C8-C10-N11-S12 59°; C10-N11-S12-O13 139°; N11-S12-C15-C16 115°; hydrogen bond N11-H···O1 1.89 Å, 0.054
3: O1-N2-C4-C5 -20°; C8-C10-N11-S12 59°; C10-N11-S12-O13 5°; N11-S12-C15-C16 111°; hydrogen bond N11-H···O3 1.89 Å, 0.054
4: O1-N2-C4-C5 -21°; C8-C10-N11-S12 58°; C10-N11-S12-O13 141°; N11-S12-C15-C16 -64°; hydrogen bond N11-H···O3 1.89 Å, 0.055

**Cc1ccc([C@H](O)/C=C/[C@]23CCN[C@@H]2[C@@H](N)C3)cc1**

1: C4-C5-C6-O7 14°; C5-C6-O7-H26 -175°; C5-C6-C8-C9 -121°; C8-C9-C10-C11 -115°; C14-C15-N16-H36 177°, 0.000
2: C4-C5-C6-O7 -171°; C5-C6-O7-H26 -173°; C5-C6-C8-C9 -118°; C8-C9-C10-C11 -110°; C14-C15-N16-H36 -79°, 0.004
3: C4-C5-C6-O7 -125°; C5-C6-O7-H26 45°; C5-C6-C8-C9 113°; C8-C9-C10-C11 -126°; C14-C15-N16-H36 58°, 0.015
4: C4-C5-C6-O7 -143°; C5-C6-O7-H26 50°; C5-C6-C8-C9 -112°; C8-C9-C10-C11 -112°; C14-C15-N16-H36 58°, 0.019
5: C4-C5-C6-O7 -163°; C5-C6-O7-H26 -171°; C5-C6-C8-C9 -120°; C8-C9-C10-C11 -112°; C14-C15-N16-H36 -77°, 0.034

**Cc1ccc([C@H](O)/C=C/[C@@]23CCN[C@H]2[C@H](N)C3)cc1**

1: C4-C5-C6-O7 9°; C5-C6-O7-H26 -172°; C5-C6-C8-C9 -116°; C8-C9-C10-C11 133°; C14-C15-N16-H36 -60°, 0.000
2: C4-C5-C6-O7 -150°; C5-C6-O7-H26 52°; C5-C6-C8-C9 -111°; C8-C9-C10-C11 123°; C14-C15-N16-H36 -60°, 0.027
3: C4-C5-C6-O7 -173°; C5-C6-O7-H26 -173°; C5-C6-C8-C9 -119°; C8-C9-C10-C11 122°; C14-C15-N16-H36 -164°, 0.038
4: C4-C5-C6-O7 -117°; C5-C6-O7-H26 46°; C5-C6-C8-C9 118°; C8-C9-C10-C11 112°; C14-C15-N16-H36 80°, 0.054
5: C4-C5-C6-O7 -142°; C5-C6-O7-H26 -173°; C5-C6-C8-C9 113°; C8-C9-C10-C11 119°; C14-C15-N16-H36 -178°, 0.066

**Cc1ccc([C@H](O)/C=C/[C@@]23CCN[C@@H]2[C@H](N)C3)cc1**

1: C4-C5-C6-O7 -118°; C5-C6-O7-H26 45°; C5-C6-C8-C9 117°; C8-C9-C10-C11 122°; C14-C15-N16-H36 -26°, 0.000
2: C4-C5-C6-O7 -164°; C5-C6-O7-H26 -171°; C5-C6-C8-C9 -120°; C8-C9-C10-C11 9°; C14-C15-N16-H36 -23°, 0.010
3: C4-C5-C6-O7 -124°; C5-C6-O7-H26 48°; C5-C6-C8-C9 119°; C8-C9-C10-C11 -120°; C14-C15-N16-H36 92°, 0.031
4: C4-C5-C6-O7 37°; C5-C6-O7-H26 50°; C5-C6-C8-C9 -117°; C8-C9-C10-C11 -116°; C14-C15-N16-H36 -22°, 0.042
5: C4-C5-C6-O7 39°; C5-C6-O7-H26 49°; C5-C6-C8-C9 -113°; C8-C9-C10-C11 -110°; C14-C15-N16-H36 88°, 0.080

**Cc1ccc([C@H](O)/C=C/[C@@]23CCN[C@@H]2[C@@H](N)C3)cc1**

1: C4-C5-C6-O7 -166°; C5-C6-O7-H26 -171°; C5-C6-C8-C9 -121°; C8-C9-C10-C11 121°; C14-C15-N16-H36 50°, 0.000
2: C4-C5-C6-O7 -169°; C5-C6-O7-H26 -168°; C5-C6-C8-C9 -120°; C8-C9-C10-C11 -104°; C14-C15-N16-H36 -72°, 0.020
3: C4-C5-C6-O7 42°; C5-C6-O7-H26 48°; C5-C6-C8-C9 -111°; C8-C9-C10-C11 -104°; C14-C15-N16-H36 -69°, 0.036
4: C4-C5-C6-O7 -160°; C5-C6-O7-H26 -168°; C5-C6-C8-C9 -123°; C8-C9-C10-C11 -164°; C14-C15-N16-H36 169°, 0.040
5: C4-C5-C6-O7 11°; C5-C6-O7-H26 -170°; C5-C6-C8-C9 -120°; C8-C9-C10-C11 179°; C14-C15-N16-H36 170°, 0.064

**N[C@H]1CCC[C@H](Br)N1**

1: H9-N1-C2-C3 72°; N1 on C2 equatorial; Br7 on C6 axial, 0.000
2: H9-N1-C2-C3 -68°; N1 on C2 equatorial; Br7 on C6 axial, 0.005
3: H9-N1-C2-C3 172°; N1 on C2 equatorial; Br7 on C6 axial, 0.285
4: H9-N1-C2-C3 -62°; N1 on C2 axial; Br7 on C6 equatorial, 0.322
5: H9-N1-C2-C3 179°; N1 on C2 axial; Br7 on C6 equatorial, 0.332